## Acidities of C#CCC(CN)c1ccc(C(F)(F)F)cc1 (computed, gas phase, 298.15 K, from a machine-learned potential, ±3 kJ/mol)

{"ion_formed": "[C-]#CCC(CN)c1ccc(C(F)(F)F)cc1", "atom": "C", "deprotonation_enthalpy_kj_per_mol": 1540.4}
{"ion_formed": "C#CCC(C[NH-])c1ccc(C(F)(F)F)cc1", "atom": "N", "deprotonation_enthalpy_kj_per_mol": 1589.3}